Tautomeric equilibria, computed (gas phase, 298.15 K, machine-learned potential, ±3 kJ/mol)

tautomer A: tautomer B | ΔH (A to B) (kJ/mol) | ΔG (A to B) (kJ/mol) | B at equilibrium (%)
- CC(C)c1ccnc(Cc2ccccc2)n1: CC(C)=C1C=CNC(Cc2ccccc2)=N1 | 72.0 | 68.5 | <1
- CC(C)c1ccnc(Cc2ccccc2)n1: CC(C)C1=NC(=Cc2ccccc2)NC=C1 | 81.9 | 81.0 | <1
- CC(C)c1ccnc(Cc2ccccc2)n1: CC(C)C1=CC=NC(=Cc2ccccc2)N1 | 80.9 | 80.2 | <1
- CC(C)c1ccnc(Cc2ccccc2)n1: CC(C)=C1C=CN=C(Cc2ccccc2)N1 | 69.2 | 65.7 | <1
- CC(C)c1ccncn1: CC(C)=C1C=CNC=N1 | 77.1 | 71.5 | <1
- CC(C)c1ccncn1: CC(C)=C1C=CN=CN1 | 75.3 | 71.7 | <1
- CC(C)c1nccc(-c2ccccc2)n1: CC(C)=C1N=C(c2ccccc2)C=CN1 | 93.9 | 88.8 | <1
- CC(C)c1nccc(-c2ccccc2)n1: CC(C)=C1N=CC=C(c2ccccc2)N1 | 96.2 | 91.7 | <1